Conformers of C#CC[C@H]1CC[C@H]1c1ccc([N+](=O)[O-])cc1, computed (gas phase, atoms numbered as in the SMILES, hydrogens last, ±0.4 kJ/mol)

conformer,shape,energy above the lowest (kJ/mol)
1,C2-C3-C4-C5 -178°; C6-C7-C8-C9 -163°; C10-C11-N12-O13 -179°,0.0
2,C2-C3-C4-C5 71°; C6-C7-C8-C9 -14°; C10-C11-N12-O13 180°,0.5
3,C2-C3-C4-C5 68°; C6-C7-C8-C9 19°; C10-C11-N12-O13 -180°,2.6
4,C2-C3-C4-C5 -46°; C6-C7-C8-C9 -14°; C10-C11-N12-O13 -180°,3.2
5,C2-C3-C4-C5 -42°; C6-C7-C8-C9 8°; C10-C11-N12-O13 3°,6.4